Effects of one substituent, calculated (gas phase, 298.15 K, from a machine-learned potential, ±0.5 kcal/mol):

**Bond dissociation enthalpy**

substituent	molecule	product	bond dissociation enthalpy (kcal/mol)
2-furyl	O=CC(Cc1ccco1)c1ccco1	[CH]=O + [CH](Cc1ccco1)c1ccco1	68.7
formyl	O=CC(C=O)Cc1ccco1	[CH]=O + O=C[CH]Cc1ccco1	71.6
methylthio	CSC(C=O)Cc1ccco1	CS[CH]Cc1ccco1 + [CH]=O	78.4
silyl	O=CC([SiH3])Cc1ccco1	[CH]=O + [SiH3][CH]Cc1ccco1	81.9
isopropyl	CC(C)C(C=O)Cc1ccco1	CC(C)[CH]Cc1ccco1 + [CH]=O	83.1
2-oxopropyl	CC(=O)CC(C=O)Cc1ccco1	CC(=O)C[CH]Cc1ccco1 + [CH]=O	83.2
allyl	C=CCC(C=O)Cc1ccco1	C=CC[CH]Cc1ccco1 + [CH]=O	83.3
H	O=CCCc1ccco1	[CH]=O + [CH2]Cc1ccco1	84.7

substituent	molecule	product	bond dissociation enthalpy (kcal/mol)
cyclopropyl	c1ccc2[nH]c(C3CC3)cc2c1	[c]1cccc2cc(C3CC3)[nH]c12 + [H]	112.9
methylthio	CSc1cc2ccccc2[nH]1	CSc1cc2ccc[c]c2[nH]1 + [H]	113.1
isopropyl	CC(C)c1cc2ccccc2[nH]1	CC(C)c1cc2ccc[c]c2[nH]1 + [H]	113.1
dimethylamino	CN(C)c1cc2ccccc2[nH]1	CN(C)c1cc2ccc[c]c2[nH]1 + [H]	113.3
amino	Nc1cc2ccccc2[nH]1	Nc1cc2ccc[c]c2[nH]1 + [H]	113.3
hydroxy	Oc1cc2ccccc2[nH]1	Oc1cc2ccc[c]c2[nH]1 + [H]	113.5
vinyl	C=Cc1cc2ccccc2[nH]1	C=Cc1cc2ccc[c]c2[nH]1 + [H]	113.5
ethynyl	C#Cc1cc2ccccc2[nH]1	C#Cc1cc2ccc[c]c2[nH]1 + [H]	113.7
fluoro	Fc1cc2ccccc2[nH]1	Fc1cc2ccc[c]c2[nH]1 + [H]	113.7
acetamido	CC(=O)Nc1cc2ccccc2[nH]1	CC(=O)Nc1cc2ccc[c]c2[nH]1 + [H]	113.7
acetoxy	CC(=O)Oc1cc2ccccc2[nH]1	CC(=O)Oc1cc2ccc[c]c2[nH]1 + [H]	113.7
cyano	N#Cc1cc2ccccc2[nH]1	N#Cc1cc2ccc[c]c2[nH]1 + [H]	114.0

**Esterification with methanol with CO**

substituent	molecule	product	reaction enthalpy (kcal/mol)
cyano	CC(=O)NCC(C#N)C(=O)O	COC(=O)C(C#N)CNC(C)=O + O	-6.2
4-cyanophenyl	CC(=O)NCC(C(=O)O)c1ccc(C#N)cc1	COC(=O)C(CNC(C)=O)c1ccc(C#N)cc1 + O	-5.5
4-fluorophenyl	CC(=O)NCC(C(=O)O)c1ccc(F)cc1	COC(=O)C(CNC(C)=O)c1ccc(F)cc1 + O	-5.3
methyl	CC(=O)NCC(C)C(=O)O	COC(=O)C(C)CNC(C)=O + O	-5.0
H	CC(=O)NCCC(=O)O	COC(=O)CCNC(C)=O + O	-4.9
difluoromethyl	CC(=O)NCC(C(=O)O)C(F)F	COC(=O)C(CNC(C)=O)C(F)F + O	-3.7